Conformers, computed (gas phase, atoms numbered as in the SMILES, hydrogens last, ±0.1 kcal/mol)

**N#CC[C@@H]1C(=O)NC(=O)[C@H]1c1ccccc1**

| conformer | shape | ΔE (kcal/mol) |
| --- | --- | --- |
| 1 | C2-C3-C4-C5 69°; C8-C10-C11-C12 -138° | 0.00 |
| 2 | C2-C3-C4-C5 179°; C8-C10-C11-C12 43° | 0.74 |
| 3 | C2-C3-C4-C5 -73°; C8-C10-C11-C12 -134° | 2.82 |
| 4 | C2-C3-C4-C5 -77°; C8-C10-C11-C12 120° | 3.49 |

**N#Cc1ccc([C@@H]2C(=O)NC(=O)[C@@H]2Br)cc1**

| conformer | shape | ΔE (kcal/mol) |
| --- | --- | --- |
| 1 | C5-C6-C7-C8 28° | 0.00 |
| 2 | C5-C6-C7-C8 45° | 1.14 |

**N#Cc1ccc([C@@H]2C(=O)NC(=O)[C@@H]2C=O)cc1**

| conformer | shape | ΔE (kcal/mol) |
| --- | --- | --- |
| 1 | C5-C6-C7-C8 -160°; C11-C13-C14-O15 -81° | 0.00 |
| 2 | C5-C6-C7-C8 -152°; C11-C13-C14-O15 148° | 0.34 |
| 3 | C5-C6-C7-C8 -166°; C11-C13-C14-O15 129° | 0.57 |

**N#Cc1ccc([C@@H]2C(=O)NC(=O)[C@H]2CCl)cc1**

| conformer | shape | ΔE (kcal/mol) |
| --- | --- | --- |
| 1 | C5-C6-C7-C8 -141°; C11-C13-C14-Cl15 65° | 0.00 |
| 2 | C5-C6-C7-C8 52°; C11-C13-C14-Cl15 -179° | 0.89 |
| 3 | C5-C6-C7-C8 123°; C11-C13-C14-Cl15 -81° | 4.08 |
| 4 | C5-C6-C7-C8 85°; C11-C13-C14-Cl15 -65° | 4.29 |

**N#Cc1ccc([C@@H]2C(=O)NC(=O)[C@@H]2CF)cc1**

| conformer | shape | ΔE (kcal/mol) |
| --- | --- | --- |
| 1 | C5-C6-C7-C8 30°; C11-C13-C14-F15 -57° | 0.00 |
| 2 | C5-C6-C7-C8 33°; C11-C13-C14-F15 170° | 0.71 |
| 3 | C5-C6-C7-C8 -130°; C11-C13-C14-F15 80° | 3.42 |

**N#Cc1ccc([C@@H]2C(=O)NC(=O)[C@H]2CO)cc1**

| conformer | shape | ΔE (kcal/mol) |
| --- | --- | --- |
| 1 | C5-C6-C7-C8 -143°; C11-C13-C14-O15 58°; C13-C14-O15-H25 -80° | 0.00 |
| 2 | C5-C6-C7-C8 -140°; C11-C13-C14-O15 67°; C13-C14-O15-H25 -154° | 0.79 |
| 3 | C5-C6-C7-C8 179°; C11-C13-C14-O15 -179°; C13-C14-O15-H25 179° | 1.65 |
| 4 | C5-C6-C7-C8 61°; C11-C13-C14-O15 -169°; C13-C14-O15-H25 -63° | 3.49 |
| 5 | C5-C6-C7-C8 51°; C11-C13-C14-O15 -83°; C13-C14-O15-H25 158° | 5.10 |